Bonds broken and formed (calculated, isolated molecules, 298.15 K, bond dissociation enthalpies in kJ/mol, ±2 kJ/mol):

O=CCC=CC1CO1 + C (methane) -> CCC=O (propanal) + C=CC1CO1 (vinyloxirane); broken C-C in O=CCC=CC1CO1 394.0, C-H in C (methane) 438.0; formed C-C in CCC=O (propanal) 349.2, C-H in C=CC1CO1 (vinyloxirane) 469.6; ΔH 832.0 - 818.8 = 13.2 kJ/mol

CC(=O)C1C=CC(CF)C=C1 + S (hydrogen sulfide) -> FCS + CC(=O)C1C=CCC=C1; broken C-C in CC(=O)C1C=CC(CF)C=C1 279.9, S-H in S (hydrogen sulfide) 380.5; formed C-S in FCS 317.3, C-H in CC(=O)C1C=CCC=C1 315.8; ΔH 660.4 - 633.1 = 27.3 kJ/mol